## Reaction energies (computed, gas phase, 298.15 K, from a machine-learned potential, ±0.7 kcal/mol)

reaction: type, reaction enthalpy (kcal/mol)
N#Cc1cc(C(F)(F)F)on1 + methane (C) -> Cc1cc(C#N)no1 + fluoroform (FC(F)F): exchange of groups with methane, -5.6